Distorted molecules: calculated forces (eV/Å, ±0.009) and positions (Å); atoms in the order of the SMILES, hydrogens last

O=C1N[C@H](c2ccccc2)[C@H]1B(O)O:

Energy above the relaxed shape: 0.287 eV

atom Fx Fy Fz x y z
O1 0.012 0.012 0.007 2.493 2.678 0.525
C2 -0.019 0.009 -0.004 1.829 1.691 0.316
N3 -0.001 -0.028 -0.017 1.868 0.722 -0.646
C4 0.022 -0.007 0.000 0.900 -0.161 0.026
C5 0.038 0.041 0.008 -0.305 -0.561 -0.772
C6 -0.240 -0.255 0.026 -0.722 0.171 -1.881
C7 -1.304 -1.019 -0.172 -1.872 -0.198 -2.573
C8 5.775 1.833 3.490 -2.686 -1.319 -2.200
C9 -1.104 0.253 -1.263 -2.204 -2.029 -1.048
C10 -0.163 0.107 -0.256 -1.052 -1.663 -0.362
C11 -0.021 -0.013 0.013 0.718 0.980 1.078
B12 0.010 0.015 0.005 1.072 0.752 2.600
O13 -0.007 -0.004 -0.014 1.849 1.646 3.263
O14 0.000 -0.007 -0.003 0.598 -0.349 3.241
H15 -0.005 0.000 0.007 2.588 0.515 -1.319
H16 -0.002 0.012 -0.007 1.373 -1.043 0.461
H17 -0.032 0.000 -0.028 -0.142 1.024 -2.205
H18 0.100 0.136 -0.046 -2.185 0.372 -3.435
H19 -3.102 -0.994 -1.873 -3.508 -1.583 -2.695
H20 0.071 -0.068 0.129 -2.777 -2.885 -0.720
H21 -0.036 -0.024 -0.010 -0.732 -2.232 0.502
H22 0.012 0.000 0.001 -0.244 1.486 0.972
H23 -0.001 -0.001 0.006 2.184 2.335 2.674
H24 -0.005 0.002 0.002 0.884 -0.375 4.157

Bond to hydrogen, length, relaxed length, force on H away from its neighbour:
N3–H15 1.007 1.007 -0.008
C4–H16 1.091 1.091 -0.013
C6–H17 1.081 1.081 -0.009
C7–H18 1.080 1.080 0.080
C8–H19 0.995 1.081 3.757
C9–H20 1.081 1.081 0.055
C10–H21 1.083 1.083 -0.006
C11–H22 1.092 1.092 -0.011
O13–H23 0.966 0.966 -0.005
O14–H24 0.960 0.960 0.000

COC/C(COC(F)(F)F)=N/O:

Energy above the relaxed shape: 1.239 eV

atom Fx Fy Fz x y z
C1 0.380 0.820 0.994 1.315 1.023 -2.425
O2 -2.610 -2.194 0.614 0.316 0.783 -1.492
C3 0.970 4.794 1.475 0.009 -0.755 -1.281
C4 3.776 1.686 -0.594 -1.016 -0.818 -0.171
C5 0.236 -1.316 1.140 -0.788 -0.066 1.103
O6 0.214 -1.181 -0.433 0.638 -0.133 1.398
C7 -5.540 0.837 1.059 1.162 0.656 2.334
F8 1.071 1.053 -0.431 0.934 1.920 2.012
F9 2.257 -0.381 0.116 2.361 0.392 2.586
F10 1.065 -0.681 -0.857 0.409 0.577 3.533
N11 -3.835 -2.192 -0.537 -1.974 -1.526 -0.459
O12 0.656 0.744 0.892 -2.928 -1.550 0.571
H13 -0.321 0.024 -0.577 1.205 0.508 -3.364
H14 0.109 -0.721 -0.515 1.336 2.129 -2.494
H15 0.972 -0.143 -0.124 2.234 0.706 -1.966
H16 1.259 -1.360 0.609 0.975 -0.997 -0.962
H17 -0.880 -0.943 -1.460 -0.240 -1.150 -2.205
H18 0.662 0.868 -0.705 -1.365 -0.591 1.914
H19 -0.257 0.840 0.140 -1.083 0.945 0.958
H20 -0.185 -0.555 -0.807 -3.658 -2.096 0.317

Bond to hydrogen, length, relaxed length, force on H away from its neighbour:
C1–H13 1.077 1.093 0.525
C1–H14 1.108 1.086 -0.685
C1–H15 1.075 1.094 0.820
C3–H16 1.046 1.095 1.664
C3–H17 1.035 1.093 1.875
C5–H18 1.125 1.085 -1.253
C5–H19 1.063 1.090 0.851
O12–H20 0.946 0.959 0.680

O=C(Cc1ccccc1)/N=C\CCO:

Energy above the relaxed shape: 0.693 eV

atom Fx Fy Fz x y z
O1 -2.115 1.441 -2.509 2.196 -1.592 0.022
C2 0.918 -2.265 2.024 1.468 -1.059 -0.876
C3 3.075 -1.378 -0.185 0.196 -1.746 -1.466
C4 -1.985 0.514 1.726 -0.970 -1.165 -0.852
C5 -1.585 2.925 -2.306 -1.375 -1.599 0.444
C6 0.598 -1.458 1.645 -2.472 -0.940 1.038
C7 -0.894 0.101 0.094 -3.130 0.097 0.416
C8 -1.470 1.689 0.124 -2.731 0.469 -0.864
C9 1.743 -1.292 -0.606 -1.673 -0.112 -1.474
N10 0.140 1.126 0.647 1.753 0.146 -1.440
C11 0.441 -0.384 -1.203 1.613 1.236 -0.771
C12 -0.743 -3.475 2.052 1.101 1.440 0.585
C13 0.025 1.170 -0.063 2.219 1.555 1.631
O14 0.186 -1.379 -0.516 2.881 0.381 1.929
H15 -0.156 0.112 0.032 0.242 -1.638 -2.549
H16 -0.348 0.568 -0.136 0.346 -2.817 -1.218
H17 1.055 -1.690 1.074 -0.863 -2.348 0.923
H18 0.202 0.620 -1.198 -2.778 -1.309 2.057
H19 0.706 -0.216 -0.368 -4.013 0.555 0.897
H20 0.217 -0.449 0.363 -3.260 1.280 -1.389
H21 -0.297 0.011 0.259 -1.318 0.199 -2.459
H22 0.060 0.298 -0.191 1.948 2.124 -1.284
H23 -0.754 1.017 -0.072 0.489 2.296 0.645
H24 0.647 1.664 -0.861 0.500 0.504 0.950
H25 -0.010 -0.251 -0.694 1.832 1.966 2.589
H26 0.343 0.163 0.203 2.905 2.302 1.221
H27 0.003 0.816 0.664 2.811 -0.299 1.207

Bond to hydrogen, length, relaxed length, force on H away from its neighbour:
C3–H15 1.089 1.089 -0.027
C3–H16 1.110 1.087 -0.626
C5–H17 1.026 1.083 2.262
C6–H18 1.126 1.081 -1.342
C7–H19 1.105 1.079 -0.814
C8–H20 1.101 1.082 -0.608
C9–H21 1.092 1.083 -0.327
C11–H22 1.079 1.089 0.355
C12–H23 1.054 1.092 1.260
C12–H24 1.171 1.090 -1.931
C13–H25 1.112 1.090 -0.687
C13–H26 1.094 1.096 0.250
O14–H27 0.994 0.967 -1.040

C=Cc1ccnc([N+](=O)[O-])n1:

Energy above the relaxed shape: 0.428 eV

atom Fx Fy Fz x y z
C1 -0.168 -0.013 0.115 -0.734 -2.203 1.611
C2 1.152 -0.050 -0.772 -1.237 -0.995 1.346
C3 -7.271 2.104 3.930 -0.502 -0.079 0.383
C4 1.471 -0.633 -0.685 -1.145 1.207 0.179
C5 -0.820 0.072 0.538 -0.473 2.040 -0.700
N6 0.597 -0.825 -0.004 0.666 1.678 -1.298
C7 0.620 0.955 -0.906 1.076 0.469 -0.973
N8 -0.046 0.027 0.028 2.358 0.038 -1.635
O9 -0.013 -0.001 0.006 2.770 -1.075 -1.362
O10 0.023 0.004 -0.021 2.882 0.834 -2.390
N11 4.266 -1.608 -2.117 0.550 -0.419 -0.168
H12 0.025 -0.036 0.007 -1.237 -2.876 2.289
H13 -0.004 0.003 0.002 0.187 -2.528 1.147
H14 0.087 0.192 -0.152 -2.159 -0.664 1.806
H15 0.061 -0.238 0.072 -2.063 1.518 0.655
H16 0.016 0.048 -0.039 -0.846 3.026 -0.938

Bond to hydrogen, length, relaxed length, force on H away from its neighbour:
C1–H12 1.080 1.080 0.015
C1–H13 1.081 1.081 -0.005
C2–H14 1.082 1.082 -0.080
C4–H15 1.080 1.080 -0.089
C5–H16 1.081 1.081 0.047

CC/C=C\CS:

Energy above the relaxed shape: 0.232 eV

atom Fx Fy Fz x y z
C1 0.248 2.550 1.719 -0.292 1.379 -1.825
C2 -0.879 -0.103 -0.925 -0.724 0.892 -0.431
C3 1.886 0.435 1.277 0.405 0.743 0.484
C4 0.010 1.056 0.321 0.968 -0.388 0.965
C5 1.009 -1.616 -1.716 0.480 -1.746 0.705
S6 -0.175 -0.085 0.388 -0.262 -2.574 2.105
H7 -0.336 -1.085 -0.046 0.249 2.369 -1.727
H8 0.938 -1.110 -0.713 0.348 0.705 -2.299
H9 -0.869 -0.113 -0.608 -1.127 1.612 -2.437
H10 -0.123 -0.106 0.171 -1.244 -0.052 -0.577
H11 0.145 -0.086 -0.198 -1.450 1.589 0.008
H12 -0.440 -0.901 -0.308 0.890 1.703 0.798
H13 -0.401 0.211 -0.331 1.819 -0.338 1.657
H14 -0.853 0.768 0.434 1.348 -2.424 0.422
H15 0.001 0.165 0.397 -0.173 -1.809 -0.176
H16 -0.162 0.023 0.138 -1.150 -1.607 2.338

Bond to hydrogen, length, relaxed length, force on H away from its neighbour:
C1–H7 1.132 1.089 -1.113
C1–H8 1.043 1.089 1.616
C1–H9 1.061 1.090 1.010
C2–H10 1.088 1.090 0.128
C2–H11 1.098 1.093 -0.230
C3–H12 1.120 1.086 -1.049
C4–H13 1.098 1.082 -0.510
C5–H14 1.137 1.090 -1.217
C5–H15 1.098 1.086 -0.328
S6–H16 1.333 1.337 0.149

CC(=O)NNC(=S)N[Si](C)(C)C:

Energy above the relaxed shape: 0.517 eV

atom Fx Fy Fz x y z
C1 2.176 -1.178 -0.789 2.548 -0.413 2.034
C2 -2.590 1.466 -0.628 1.911 -1.756 2.148
O3 1.010 -1.813 0.192 2.468 -2.796 2.127
N4 2.880 -0.118 -0.166 0.461 -1.730 2.142
N5 -0.556 -1.435 -1.369 -0.166 -0.549 2.382
C6 -0.326 1.516 0.612 -0.562 0.220 1.339
S7 -0.066 0.108 -0.073 -1.077 1.767 1.703
N8 1.123 -2.802 -0.193 -0.482 -0.268 0.110
Si9 -1.341 -1.113 -0.791 -0.860 0.557 -1.399
C10 -0.184 0.160 0.551 -0.549 -0.791 -2.676
C11 2.094 1.331 0.541 0.207 1.954 -1.725
C12 0.293 0.098 -0.543 -2.667 1.020 -1.455
H13 -0.431 1.049 1.520 2.415 0.155 2.896
H14 -0.260 0.207 -0.441 2.190 0.149 1.194
H15 -1.103 0.197 -0.074 3.653 -0.593 1.939
H16 -0.767 -0.130 0.379 0.077 -2.631 2.343
H17 -0.039 0.753 1.365 -0.098 -0.129 3.259
H18 -0.862 2.176 -0.143 -0.090 -1.278 0.107
H19 0.151 0.043 -0.199 -1.193 -1.647 -2.444
H20 0.066 -0.137 -0.117 0.492 -1.104 -2.627
H21 0.007 -0.044 0.111 -0.766 -0.443 -3.688
H22 -0.846 0.020 -0.097 1.295 1.684 -1.718
H23 -0.108 -0.101 0.012 0.116 2.708 -0.937
H24 -0.227 -0.164 -0.344 0.027 2.488 -2.650
H25 -0.207 -0.495 0.147 -3.311 0.180 -1.267
H26 0.222 -0.048 0.098 -2.950 1.410 -2.441
H27 -0.108 0.452 0.440 -2.897 1.773 -0.729

Bond to hydrogen, length, relaxed length, force on H away from its neighbour:
C1–H13 1.041 1.090 1.886
C1–H14 1.072 1.089 0.541
C1–H15 1.124 1.085 -1.110
N4–H16 1.000 1.010 0.488
N5–H17 0.975 1.008 1.550
N8–H18 1.083 1.014 -2.340
C10–H19 1.096 1.091 -0.164
C10–H20 1.088 1.092 0.097
C10–H21 1.092 1.090 -0.118
C11–H22 1.121 1.090 -0.827
C11–H23 1.094 1.088 -0.052
C11–H24 1.083 1.092 0.251
C12–H25 1.075 1.090 0.536
C12–H26 1.097 1.091 -0.162
C12–H27 1.071 1.088 0.639

O=CCC(=O)C(=O)Cc1ccc([N+](=O)[O-])cc1:

Energy above the relaxed shape: 0.384 eV

atom Fx Fy Fz x y z
O1 -0.202 0.081 0.032 -1.232 -0.651 -1.684
C2 0.327 0.343 0.329 -0.986 -1.511 -2.493
C3 1.422 -1.125 0.533 0.313 -2.215 -2.544
C4 1.563 1.400 -1.948 1.220 -1.808 -1.377
O5 -1.679 -1.176 0.406 2.260 -1.156 -1.547
C6 -0.909 -0.162 1.120 0.776 -2.186 -0.008
O7 0.297 0.060 -0.262 -0.019 -3.092 0.148
C8 0.272 -0.704 1.438 1.265 -1.331 1.130
C9 1.370 -0.909 -0.299 0.550 0.008 1.150
C10 1.740 -0.210 -0.526 1.141 1.125 0.582
C11 -0.862 0.460 0.360 0.503 2.332 0.543
C12 -1.868 -1.568 0.827 -0.756 2.413 1.091
N13 -0.320 0.687 0.059 -1.508 3.674 1.059
O14 0.451 -0.732 -0.025 -2.632 3.752 1.553
O15 0.398 0.043 -0.216 -0.960 4.631 0.535
C16 0.581 1.812 -0.166 -1.412 1.272 1.658
C17 -2.299 -0.045 0.593 -0.689 0.087 1.714
H18 -0.801 -0.047 -0.503 -1.683 -1.834 -3.246
H19 -0.234 0.254 0.270 0.846 -2.080 -3.496
H20 -0.120 0.412 -0.007 0.134 -3.305 -2.464
H21 -0.106 0.164 -0.020 2.345 -1.203 1.025
H22 0.118 0.744 -1.293 1.077 -1.906 2.097
H23 -0.912 -0.317 0.278 2.173 1.093 0.174
H24 0.506 0.532 -0.355 0.918 3.214 0.129
H25 0.627 -0.305 -0.276 -2.416 1.423 2.080
H26 0.637 0.310 -0.349 -1.207 -0.772 2.174

Bond to hydrogen, length, relaxed length, force on H away from its neighbour:
C2–H18 1.076 1.102 0.885
C3–H19 1.099 1.091 -0.316
C3–H20 1.107 1.091 -0.387
C8–H21 1.093 1.089 -0.084
C8–H22 1.141 1.087 -1.491
C10–H23 1.110 1.081 -0.941
C11–H24 1.059 1.079 0.780
C16–H25 1.100 1.078 -0.720
C17–H26 1.104 1.082 -0.686

C[S@](=O)[C@H](C=O)/C=C/C(N)=O:

Energy above the relaxed shape: 1.974 eV

atom Fx Fy Fz x y z
C1 -2.699 6.329 -0.317 -2.110 -1.306 -0.473
S2 -1.699 -3.402 0.674 -0.939 -0.783 -1.839
O3 0.786 2.019 0.322 -1.042 -2.097 -2.636
C4 1.604 -0.651 0.556 0.544 -0.919 -0.794
C5 -1.272 2.718 0.074 0.787 -2.459 -0.406
O6 0.239 -0.492 0.106 0.519 -2.875 0.683
C7 -0.627 -0.712 -0.900 0.519 0.061 0.380
C8 1.100 -1.712 -4.483 0.772 1.374 0.294
C9 1.974 -0.398 -4.555 0.574 2.296 1.393
N10 -2.451 -1.412 3.250 0.992 3.546 1.094
O11 -1.775 -0.128 4.512 0.167 1.847 2.390
H12 2.219 -0.418 0.971 -3.169 -1.299 -0.984
H13 0.616 -1.948 0.740 -1.799 -2.190 -0.049
H14 0.295 -2.683 -2.055 -2.182 -0.367 0.360
H15 -0.116 0.452 0.090 1.369 -0.746 -1.499
H16 0.388 -0.891 -0.324 1.139 -3.003 -1.261
H17 -0.020 -0.037 0.594 0.099 -0.367 1.266
H18 -0.789 0.224 2.256 1.185 1.639 -0.778
H19 0.874 2.098 -0.085 0.917 3.971 1.989
H20 1.352 1.042 -1.427 1.482 3.680 0.279

Bond to hydrogen, length, relaxed length, force on H away from its neighbour:
C1–H12 1.176 1.087 -2.423
C1–H13 1.029 1.087 2.166
C1–H14 1.257 1.089 -3.382
C4–H15 1.099 1.092 -0.074
C5–H16 1.073 1.099 0.837
C7–H17 1.070 1.084 0.515
C8–H18 1.179 1.085 -2.277
N10–H19 0.994 1.003 0.755
N10–H20 0.960 1.001 2.046